Electron affinities of radicals, computed (gas phase, 298.15 K, machine-learned potential, ±2 kJ/mol)

| radical | anion | electron affinity (kJ/mol) |
| --- | --- | --- |
| O=C([CH]O)C(=O)C(F)F | O=C([CH-]O)C(=O)C(F)F | 244 |
| [O]CC(=O)C(=O)C(F)F | O=C(C[O-])C(=O)C(F)F | 326 |
| O=C(CO)C(=O)[C](F)F | O=C(CO)C(=O)[C-](F)F | 266 |
| O=C(Cl)C(=O)[CH]Cl | O=C(Cl)C(=O)[CH-]Cl | 287 |
| [O]C(=O)CC(=O)C(=O)O | O=C([O-])CC(=O)C(=O)O | 411 |
| O=C(O)[CH]C(=O)C(=O)O | O=C(O)[CH-]C(=O)C(=O)O | 328 |
| O=C([S])C(=O)S | O=C([S-])C(=O)S | 336 |